Isomers, calculated (gas phase, 298.15 K)

C16H22N2O2 (±1.3 kJ/mol):

| isomer | enthalpy above the lowest of these (kJ/mol) |
| --- | --- |
| c1ccc(CCN2C[C@@H]3OCC[C@@]34OCCC[C@@H]24)nc1 | 0.0 |
| c1ccc(CCN2C[C@@H]3OCC[C@]34OCCC[C@@H]24)nc1 | 188.2 |
| c1ccc(CCN2C[C@@H]3OCC[C@]34OCCC[C@H]24)nc1 | 54.3 |
| c1ccc(CCN2C[C@@H]3OCC[C@@]34OCCC[C@H]24)nc1 | 13.6 |

C9H13NOSi (±0.9 kJ/mol):

| isomer | enthalpy above the lowest of these (kJ/mol) |
| --- | --- |
| O/N=C(\C[SiH3])Cc1ccccc1 | 0.0 |
| O/N=C(/C[SiH3])Cc1ccccc1 | 7.1 |

C5H10N2O2 (±1.7 kJ/mol):

| isomer | enthalpy above the lowest of these (kJ/mol) |
| --- | --- |
| C=CC[C@@H](C)N[N+](=O)[O-] | 486.0 |
| C=C[C@@H](N)OC(=O)CN | 169.5 |
| C[C@@H](CC(N)=O)C(N)=O | 0.0 |
| CC(C)CC(=N)[N+](=O)[O-] | 405.6 |
| CC(=O)N[C@@H]1O[C@@H]1CN | 197.2 |

C4H6ClNO3 (±0.8 kJ/mol):

| isomer | enthalpy above the lowest of these (kJ/mol) |
| --- | --- |
| O=[N+]([O-])OC/C=C/CCl | 0.0 |
| O=[N+]([O-])OC/C=C\CCl | 4.3 |

C16H19N3O2 (±1.3 kJ/mol):

| isomer | enthalpy above the lowest of these (kJ/mol) |
| --- | --- |
| CC(C)(C)C(=O)c1cccc2c(/C=N/O)ccc(NN)c12 | 0.0 |
| CC(C)(C)C(=O)c1cccc2c(/C=N\O)ccc(NN)c12 | 7.3 |

C4H6BrNO (±0.7 kJ/mol):

| isomer | enthalpy above the lowest of these (kJ/mol) |
| --- | --- |
| CC(=O)N/C=C/Br | 17.2 |
| CC(=O)N/C=C\Br | 0.0 |

C5H12N2O3S (±2 kJ/mol):

| isomer | enthalpy above the lowest of these (kJ/mol) |
| --- | --- |
| CO[C@@H](N)C(=O)NC[S@](C)=O | 89.9 |
| CS(=O)(=O)N1CCO[C@@H](N)C1 | 63.5 |
| CS(=O)(=O)CC(=O)NCCN | 0.0 |
| CN(C)CNS(=O)(=O)CC=O | 128.6 |

C11H13NOS (±1 kJ/mol):

| isomer | enthalpy above the lowest of these (kJ/mol) |
| --- | --- |
| C=C[C@@H](N/C=C\S)Oc1ccccc1 | 0.0 |
| C=C[C@@H](N/C=C/S)Oc1ccccc1 | 12.4 |